Distorted molecules, calculated positions (Å), displacements from the relaxed shape (Å), forces (eV/Å, ±0.009) and work on the way back, half of force times distance (eV). Atoms in the order of the SMILES, hydrogens last

## C/C(CC(=O)O)=N\O

atom x y z dx dy dz Fx Fy Fz work
C1 -1.34 0.52 -0.40 0.08 -0.09 0.13 -4.45 0.34 -4.35 0.48
C2 -0.40 0.36 0.58 0.02 0.14 0.06 2.42 -7.97 -7.82 0.77
C3 0.56 -0.87 0.27 0.07 0.07 -0.05 -7.49 -0.19 4.67 0.39
C4 1.38 -0.80 -0.83 -0.04 -0.04 0.02 0.68 3.38 -4.02 0.12
O5 1.28 0.26 -1.57 -0.20 0.05 -0.01 1.99 -4.92 1.57 0.33
O6 2.18 -1.93 -0.84 -0.01 -0.08 0.19 2.36 3.31 -5.38 0.66
N7 -0.27 0.86 1.61 0.02 0.03 -0.02 3.01 4.04 9.82 0.01
O8 -1.12 1.87 1.90 0.08 -0.03 0.17 -3.74 -1.76 -6.59 0.68
H9 -2.38 0.49 -0.05 0.04 -0.10 0.07 0.53 0.46 -0.06 0.01
H10 -1.33 -0.06 -1.39 0.04 0.01 -0.01 0.53 0.01 1.85 0.00
H11 -1.06 1.46 -0.77 0.16 -0.16 0.11 -0.64 2.09 -0.83 0.26
H12 1.09 -0.79 1.16 0.00 0.31 -0.05 1.37 -1.29 1.56 0.24
H13 -0.37 -1.72 0.29 -0.29 0.14 0.15 3.30 1.46 -0.13 0.39
H14 2.81 -1.67 -1.73 0.05 -0.01 0.06 -2.17 -1.44 3.46 -0.06
H15 -0.91 2.24 2.65 0.08 -0.02 0.06 2.31 2.49 6.26 -0.26

Sum of the work: 4.02 eV. Energy above the relaxed shape: 4.04 eV

## N#CCCC(=S)CF

atom x y z dx dy dz Fx Fy Fz work
N1 0.92 -1.14 -2.70 0.04 -0.09 -0.07 -2.66 6.86 5.19 0.54
C2 0.54 -0.17 -1.97 0.00 0.00 0.00 2.66 -6.86 -5.22 0.00
C3 0.10 0.92 -1.09 0.00 0.00 0.00 -0.02 -0.02 0.02 0.00
C4 0.69 0.79 0.32 0.00 0.00 0.00 0.05 0.01 0.04 0.00
C5 0.38 -0.53 0.96 0.00 0.00 0.00 -0.01 -0.03 0.01 0.00
S6 1.51 -1.57 1.46 0.00 0.00 0.00 -0.01 0.01 0.00 0.00
C7 -1.07 -0.91 1.06 0.00 0.00 0.00 0.01 0.02 -0.04 0.00
F8 -1.88 0.22 1.11 0.00 0.00 0.00 0.00 0.00 0.00 0.00
H9 -0.98 0.91 -1.06 0.00 0.00 0.00 -0.03 -0.01 0.00 0.00
H10 0.41 1.86 -1.53 0.00 0.00 0.00 0.02 0.03 -0.02 0.00
H11 0.26 1.59 0.93 0.00 0.00 0.00 -0.01 0.00 -0.01 0.00
H12 1.77 0.92 0.30 0.00 0.00 0.00 -0.02 0.00 -0.01 0.00
H13 -1.26 -1.50 1.96 0.00 0.00 0.00 -0.01 -0.02 0.01 0.00
H14 -1.36 -1.48 0.18 0.00 0.00 0.00 0.01 0.01 0.02 0.00

Sum of the work: 0.54 eV. Energy above the relaxed shape: 0.59 eV

## C#C[C@@H](O)[C@@H](C)O

atom x y z dx dy dz Fx Fy Fz work
C1 0.09 0.01 2.92 0.04 -0.03 -0.02 -5.18 -0.15 -15.79 -0.06
C2 -0.42 -0.01 1.69 -0.05 -0.07 -0.12 6.27 -0.58 16.62 1.13
C3 -0.92 0.10 0.48 -0.13 0.01 0.08 8.81 -9.75 -1.71 0.69
O4 -1.26 1.15 0.14 -0.08 -0.24 0.14 -2.08 20.17 -6.36 2.78
C5 0.36 -0.30 -0.46 -0.01 0.12 0.02 -1.93 -6.37 6.56 0.31
C6 0.09 -0.43 -1.74 0.11 0.06 0.20 -6.36 -0.92 -13.01 1.68
O7 1.41 0.48 -0.43 -0.05 0.00 -0.06 -0.66 2.43 -7.56 -0.24
H8 0.30 0.01 3.83 -0.09 -0.02 -0.12 1.89 0.01 7.54 0.54
H9 -1.63 -0.55 0.39 0.03 0.00 0.13 -4.53 -4.89 -1.37 0.16
H10 -0.24 1.85 -0.10 0.12 -0.05 -0.02 -4.24 -2.71 1.01 0.20
H11 0.58 -1.39 -0.12 -0.07 0.02 0.00 0.23 1.38 0.11 -0.01
H12 -0.22 0.61 -2.36 0.11 0.12 -0.07 0.96 -2.52 1.83 0.16
H13 0.87 -0.90 -2.32 0.04 -0.07 0.21 0.77 0.41 -0.06 0.01
H14 -0.85 -1.25 -2.24 -0.01 -0.06 -0.16 2.21 2.38 2.41 0.28
H15 1.68 0.57 0.35 -0.10 0.13 -0.19 3.83 1.11 9.77 1.05

Sum of the work: 8.67 eV. Energy above the relaxed shape: 8.35 eV

## O/C(=C\Br)Cc1cccs1

atom x y z dx dy dz Fx Fy Fz work
O1 -1.49 0.93 -2.62 0.01 -0.06 0.01 0.25 0.51 -0.62 0.02
C2 -0.66 0.66 -1.57 -0.01 -0.10 0.03 4.35 6.38 -1.73 0.37
C3 0.48 1.55 -1.34 0.00 0.11 0.05 -3.25 -4.17 0.18 0.22
Br4 0.96 2.83 -2.60 -0.05 0.02 -0.03 0.02 0.02 0.07 0.00
C5 -1.12 -0.36 -0.70 0.03 -0.02 0.02 -2.25 -0.32 0.99 0.02
C6 -0.22 -0.70 0.42 0.02 0.01 0.01 -0.05 0.27 1.76 -0.01
C7 -0.27 -0.20 1.71 -0.02 0.02 0.03 2.28 -1.82 -0.45 0.05
C8 0.87 -0.84 2.49 0.08 -0.08 0.00 -6.24 6.84 4.26 0.52
C9 1.60 -1.66 1.92 0.04 -0.01 0.11 -0.25 -2.15 -6.47 0.35
S10 1.04 -1.83 0.19 0.01 0.01 -0.01 0.76 -0.31 0.93 0.00
H11 -1.13 1.68 -3.18 0.01 -0.03 -0.01 -0.34 -1.33 1.21 -0.01
H12 1.17 1.20 -0.56 0.03 -0.05 0.01 -0.01 0.76 -0.46 0.02
H13 -2.12 -0.02 -0.30 0.00 0.02 0.02 0.93 -0.48 -0.24 0.01
H14 -1.33 -1.18 -1.36 0.02 0.03 0.00 -0.20 -0.98 -0.08 0.02
H15 -0.98 0.52 2.10 -0.01 0.01 0.07 0.16 -0.17 -0.10 0.01
H16 0.94 -0.47 3.53 -0.01 0.03 0.00 0.30 -0.64 -0.64 0.01
H17 2.36 -2.21 2.22 -0.05 0.01 0.05 3.51 -2.42 1.39 0.07

Sum of the work: 1.66 eV. Energy above the relaxed shape: 1.66 eV